# Computed acidities (isolated molecules, 298.15 K, from a machine-learned potential, ±2 kJ/mol)

## CC(=O)Cc1ccc([N+](=O)[O-])cc1

ion formed	atom	deprotonation enthalpy (kJ/mol)
CC(=O)[CH-]c1ccc([N+](=O)[O-])cc1	C	1391
[CH2-]C(=O)Cc1ccc([N+](=O)[O-])cc1	C	1479

## CN(C)CC(=O)Nc1cccc(Cl)c1

ion formed	atom	deprotonation enthalpy (kJ/mol)
CN(C)CC(=O)[N-]c1cccc(Cl)c1	N	1445
CN(C)[CH-]C(=O)Nc1cccc(Cl)c1	C	1516

## CN(C)Cc1nn[nH]n1

ion formed	atom	deprotonation enthalpy (kJ/mol)
CN(C)Cc1nn[n-]n1	N	1381